Vibrations (computed, isolated molecules, harmonic):

CC(=O)N/C=C/C=C\C(C)C, C9H15NO:

Frequencies (harmonic, cm-1): 19, 38, 42, 69, 82, 154, 161, 211, 232, 249, 291, 333, 336, 361, 441, 503, 505, 547, 603, 625, 680, 775, 839, 854, 929, 946, 965, 965, 974, 1006, 1007, 1058, 1088, 1135, 1181, 1198, 1214, 1250, 1274, 1303, 1317, 1341, 1348, 1400, 1406, 1416, 1440, 1478, 1494, 1496, 1496, 1508, 1516, 1537, 1673, 1714, 1765, 3027, 3029, 3054, 3056, 3100, 3106, 3115, 3117, 3130, 3134, 3155, 3159, 3163, 3218, 3647
Zero-point energy: 592.1 kJ/mol
Entropy at 298.15 K (vibrations below 60 cm^-1 counted as 60): 482.8 J/(mol K)
Rotational constants (GHz): 3.159, 0.318, 0.308

CC(=O)N/C=C\C=C/C(C)C, C9H15NO:

Frequencies (harmonic, cm-1): 20, 23, 36, 58, 82, 146, 158, 226, 228, 234, 261, 349, 380, 401, 435, 498, 543, 587, 610, 628, 714, 763, 797, 838, 931, 945, 969, 974, 975, 991, 1001, 1038, 1058, 1134, 1137, 1199, 1202, 1257, 1279, 1296, 1340, 1342, 1391, 1400, 1406, 1418, 1466, 1479, 1494, 1496, 1496, 1508, 1515, 1523, 1664, 1710, 1767, 3028, 3030, 3056, 3063, 3100, 3108, 3117, 3118, 3125, 3134, 3148, 3160, 3205, 3236, 3661
Zero-point energy: 592.8 kJ/mol
Entropy at 298.15 K (vibrations below 60 cm^-1 counted as 60): 482.5 J/(mol K)
Rotational constants (GHz): 3.459, 0.327, 0.320